## Reaction enthalpies from bond strengths (calculated, isolated molecules, 298.15 K, bond dissociation enthalpies in kcal/mol, machine-learned potential, ±0.5 kcal/mol)

COCC(=O)OO + methane (C) -> ethane (CC) + O=C(CO)OO
Broken: C-O in COCC(=O)OO 85.5, C-H in methane (C) 104.7
Formed: C-C in ethane (CC) 90.0, O-H in O=C(CO)OO 109.0
ΔH = 190.2 - 199.0 = -8.8 kcal/mol

CP(C)CC(=O)OO + hydrogen ([H][H]) -> CP(C)CC(=O)O + water (O)
Broken: O-O in CP(C)CC(=O)OO 45.8, H-H in hydrogen ([H][H]) 104.1
Formed: O-H in CP(C)CC(=O)O 108.7, O-H in water (O) 118.6
ΔH = 149.9 - 227.3 = -77.4 kcal/mol